# Electron affinities of radicals, calculated (isolated molecules, 298.15 K, ±1.9 kJ/mol)

radical	anion	electron affinity (kJ/mol)
C=CCC(C#N)=N[O]	C=CCC(C#N)=N[O-]	256.4